Calculated isomers (isolated molecules, 298.15 K):

C6H11NOS (±1.7 kJ/mol)

| isomer | enthalpy above the lowest of these (kJ/mol) |
| --- | --- |
| C=C[C@@H](N)S/C=C\CO | 0 |
| C=C[C@@H](S)OC/C=C\N | 2 |

C5H5NO (±0.7 kJ/mol)

| isomer | enthalpy above the lowest of these (kJ/mol) |
| --- | --- |
| N#C/C=C\[C@@H]1CO1 | 0 |
| N#C/C=C/[C@@H]1CO1 | 0 |

C6H4ClF3O (±2 kJ/mol)

| isomer | enthalpy above the lowest of these (kJ/mol) |
| --- | --- |
| FC(F)(F)c1ccc(CCl)o1 | 0 |
| Cc1cc(Cl)c(C(F)(F)F)o1 | 5 |
| C=C/C=C(/C(=O)Cl)C(F)(F)F | 34 |

C11H9F4NO (±1.1 kJ/mol)

| isomer | enthalpy above the lowest of these (kJ/mol) |
| --- | --- |
| O=C(CCF)/N=C/c1ccc(C(F)(F)F)cc1 | 0 |
| O=C(CCF)/N=C\c1ccc(C(F)(F)F)cc1 | 12 |

C12H13FS (±3 kJ/mol)

| isomer | enthalpy above the lowest of these (kJ/mol) |
| --- | --- |
| Fc1ccc([C@@H]2CCC=C[C@@H]2S)cc1 | 0 |
| CSC1=CCC[C@@H]1c1ccc(F)cc1 | 10 |
| C=C[C@@H](CF)S/C=C/c1ccccc1 | 93 |
| CS[C@@H]1C[C@@H]1/C=C/c1ccc(F)cc1 | 103 |
| CS/C(=C/c1ccc(F)cc1)C1CC1 | 105 |

C8H12 (±0.8 kJ/mol)

| isomer | enthalpy above the lowest of these (kJ/mol) |
| --- | --- |
| C#C/C=C/C(C)(C)C | 0 |
| C#C/C=C\C(C)(C)C | 8 |

C14H16O2 (±1.1 kJ/mol)

| isomer | enthalpy above the lowest of these (kJ/mol) |
| --- | --- |
| C=C(C)/C=C/C(=O)OCCc1ccccc1 | 0 |
| C=C(C)/C=C\C(=O)OCCc1ccccc1 | 27 |

C6H9NO2Si (±0.8 kJ/mol)

| isomer | enthalpy above the lowest of these (kJ/mol) |
| --- | --- |
| N#CC/C(O)=C/C(=O)C[SiH3] | 0 |
| N#CC/C(O)=C\C(=O)C[SiH3] | 45 |